# Reaction enthalpies from bond strengths (calculated, isolated molecules, 298.15 K, bond dissociation enthalpies in kJ/mol, ±2 kJ/mol)

CCC1CCCC(C(C)=O)C1 + water (O) → CCC1CCC(O)C(C(C)=O)C1 + hydrogen ([H][H])
Broken: C-H in CCC1CCCC(C(C)=O)C1 414, O-H in water (O) 496
Formed: C-O in CCC1CCC(O)C(C(C)=O)C1 411, H-H in hydrogen ([H][H]) 435
ΔH = 910 - 846 = 64 kJ/mol